Calculated positions (pm), a relaxed molecule. Atoms in the order of the SMILES, hydrogens last

21
C8H10O2S
C 96.0 -187.5 308.1
C 69.1 -171.7 191.4
C 39.9 -162.7 52.6
C -25.6 -62.1 -7.5
C -79.0 63.4 49.3
C -20.4 128.1 171.4
C 1.7 191.3 37.5
S -63.8 -87.7 -179.2
C 30.1 35.7 -263.8
O -13.5 -215.7 -219.7
O -202.7 -56.1 -196.1
H 118.4 -199.8 411.1
H 70.5 -246.4 -9.1
H -185.4 75.4 33.9
H -89.9 175.2 239.2
H 64.0 80.4 218.2
H -51.9 281.7 12.7
H 101.0 183.5 -4.3
H 8.4 21.0 -369.4
H 135.7 19.9 -244.1
H -2.7 134.0 -231.6

Bonds of each atom but hydrogen, with their lengths:
C1: C2 120.8, H12 106.1
C2: C1 120.8, C3 142.1
C3: C2 142.1, C4 134.2, H13 108.4
C4: C3 134.2, C5 147.7, S8 177.8
C5: C4 147.7, C6 150.1, C7 151.7, H14 108.2
C6: C5 150.1, C7 149.7, H15 107.9, H16 107.7
C7: C5 151.7, C6 149.7, H17 108.0, H18 108.0
S8: C4 177.8, C9 176.6, O10 143.4, O11 143.4
C9: S8 176.6, H19 108.8, H20 108.6, H21 108.5
O10: S8 143.4
O11: S8 143.4

Double bonds: C3=C4, S8=O10, S8=O11
Triple bond: C1#C2

SMILES: C#C/C=C(\C1CC1)S(C)(=O)=O